Computed bond dissociation enthalpy by substituent (gas phase, 298.15 K, machine-learned potential, ±0.02 eV)

| substituent | molecule | product | bond dissociation enthalpy (eV) |
| --- | --- | --- | --- |
| chloro | COC(=O)CC(N)CCl | [CH2]C(=O)OC + N[CH]CCl | 3.378 |
| trifluoromethyl | COC(=O)CC(N)CC(F)(F)F | [CH2]C(=O)OC + N[CH]CC(F)(F)F | 3.442 |
| mercapto | COC(=O)CC(N)CS | [CH2]C(=O)OC + N[CH]CS | 3.445 |
| methoxycarbonyl | COC(=O)CC(N)CC(=O)OC | [CH2]C(=O)OC + COC(=O)C[CH]N | 3.453 |
| isopropyl | COC(=O)CC(N)CC(C)C | [CH2]C(=O)OC + CC(C)C[CH]N | 3.464 |
| benzyl | COC(=O)CC(N)CCc1ccccc1 | [CH2]C(=O)OC + N[CH]CCc1ccccc1 | 3.482 |
| aminomethyl | COC(=O)CC(N)CCN | [CH2]C(=O)OC + N[CH]CCN | 3.500 |
| phenyl | COC(=O)CC(N)Cc1ccccc1 | [CH2]C(=O)OC + N[CH]Cc1ccccc1 | 3.517 |

| substituent | molecule | product | bond dissociation enthalpy (eV) |
| --- | --- | --- | --- |
| benzyl | c1ccc(Cc2cccnn2)cc1 | [c]1ccc(Cc2ccccc2)nn1 + [H] | 4.715 |
| cyclopropyl | c1cnnc(C2CC2)c1 | [c]1ccc(C2CC2)nn1 + [H] | 4.734 |
| phenyl | c1ccc(-c2cccnn2)cc1 | [c]1ccc(-c2ccccc2)nn1 + [H] | 4.735 |
| acetyl | CC(=O)c1cccnn1 | CC(=O)c1cc[c]nn1 + [H] | 4.740 |
| ethynyl | C#Cc1cccnn1 | C#Cc1cc[c]nn1 + [H] | 4.741 |
| dimethylamino | CN(C)c1cccnn1 | CN(C)c1cc[c]nn1 + [H] | 4.753 |
| acetoxy | CC(=O)Oc1cccnn1 | CC(=O)Oc1cc[c]nn1 + [H] | 4.757 |
| trifluoromethyl | FC(F)(F)c1cccnn1 | FC(F)(F)c1cc[c]nn1 + [H] | 4.768 |